**Conformers, calculated (gas phase, atoms numbered as in the SMILES, hydrogens last, ±0.1 kcal/mol)**

FC(F)(F)[C@H]1CO[C@H](C2CC2)C1:

| conformer | shape | relative energy (kcal/mol) |
| --- | --- | --- |
| 1 | F1-C2-C5-C6 177°; O7-C8-C9-C10 86° | 0.00 |
| 2 | F1-C2-C5-C6 61°; O7-C8-C9-C10 -35° | 1.19 |
| 3 | F1-C2-C5-C6 57°; O7-C8-C9-C10 -77° | 1.30 |
| 4 | F1-C2-C5-C6 -177°; O7-C8-C9-C10 32° | 1.33 |
| 5 | F1-C2-C5-C6 180°; O7-C8-C9-C10 149° | 1.46 |

FC(F)(F)[C@H]1CO[C@@H](C2CC2)C1:

| conformer | shape | relative energy (kcal/mol) |
| --- | --- | --- |
| 1 | F1-C2-C5-C6 65°; O7-C8-C9-C10 -152° | 0.00 |
| 2 | F1-C2-C5-C6 64°; O7-C8-C9-C10 -32° | 0.10 |
| 3 | F1-C2-C5-C6 -60°; O7-C8-C9-C10 38° | 0.81 |
| 4 | F1-C2-C5-C6 180°; O7-C8-C9-C10 78° | 2.21 |